**Conformers of CC(=O)/C=N/OC(=O)CB(O)O (calculated, isolated molecules, atoms numbered as in the SMILES, hydrogens last, from a machine-learned potential, ±0.004 eV)**

conformer	shape	energy above the lowest (eV)
1	C1-C2-C4-N5 0°; C4-N5-O6-C7 -180°; N5-O6-C7-O8 0°; O6-C7-C9-B10 149°; C7-C9-B10-O11 -162°; hydrogen bond O12-H···O8 1.95 Å	0.000
2	C1-C2-C4-N5 -3°; C4-N5-O6-C7 174°; N5-O6-C7-O8 -4°; O6-C7-C9-B10 -68°; C7-C9-B10-O11 39°	0.232
3	C1-C2-C4-N5 -5°; C4-N5-O6-C7 170°; N5-O6-C7-O8 172°; O6-C7-C9-B10 83°; C7-C9-B10-O11 110°; hydrogen bond O12-H···N5 2.02 Å	0.234
4	C1-C2-C4-N5 -1°; C4-N5-O6-C7 178°; N5-O6-C7-O8 175°; O6-C7-C9-B10 63°; C7-C9-B10-O11 30°	0.258